# Calculated conformers (isolated molecules, atoms numbered as in the SMILES, hydrogens last, ±0.1 kcal/mol)

## O=C(O)c1noc(C(F)(F)F)n1

conformer: shape | ΔE (kcal/mol)
- 1: O1-C2-O3-H13 0°; O1-C2-C4-N5 179°; O6-C7-C8-F9 180° | 0.00
- 2: O1-C2-O3-H13 0°; O1-C2-C4-N5 0°; O6-C7-C8-F9 -61° | 0.47
- 3: O1-C2-O3-H13 180°; O1-C2-C4-N5 0°; O6-C7-C8-F9 -60°; hydrogen bond O3-H···N12 2.15 Å | 1.14
- 4: O1-C2-O3-H13 -180°; O1-C2-C4-N5 -180°; O6-C7-C8-F9 -59°; hydrogen bond O3-H···N5 2.17 Å | 1.49

## C=CCCn1nnnc1[N+](=O)[O-]

- 1: C1-C2-C3-C4 106°; C2-C3-C4-N5 -64°; C3-C4-N5-N6 -89°; N8-C9-N10-O11 25° | 0.00
- 2: C1-C2-C3-C4 -116°; C2-C3-C4-N5 54°; C3-C4-N5-N6 -104°; N8-C9-N10-O11 9° | 0.87
- 3: C1-C2-C3-C4 -113°; C2-C3-C4-N5 -177°; C3-C4-N5-N6 -91°; N8-C9-N10-O11 167° | 1.46
- 4: C1-C2-C3-C4 113°; C2-C3-C4-N5 175°; C3-C4-N5-N6 -93°; N8-C9-N10-O11 -10° | 1.47
- 5: C1-C2-C3-C4 -116°; C2-C3-C4-N5 -61°; C3-C4-N5-N6 99°; N8-C9-N10-O11 1° | 1.87